Conformers (calculated, gas phase, atoms numbered as in the SMILES, hydrogens last, ±0.1 kcal/mol):

Cc1ccc(CO[C@H]2CC[C@@H](OCO)C[C@@H]2N(C)C)nn1:

conformer,shape,energy above the lowest (kcal/mol)
1,C4-C5-C6-O7 59°; C5-C6-O7-C8 75°; C6-O7-C8-C9 102°; C10-C11-O12-C13 -87°; C11-O12-C13-O14 76°; O7 on C8 equatorial; O12 on C11 axial; N17 on C16 equatorial,0.00
2,C4-C5-C6-O7 -11°; C5-C6-O7-C8 -178°; C6-O7-C8-C9 146°; C10-C11-O12-C13 -94°; C11-O12-C13-O14 72°; O7 on C8 equatorial; O12 on C11 axial; N17 on C16 equatorial,0.84
3,C4-C5-C6-O7 -51°; C5-C6-O7-C8 -93°; C6-O7-C8-C9 72°; C10-C11-O12-C13 56°; C11-O12-C13-O14 -86°; O7 on C8 axial; O12 on C11 equatorial; N17 on C16 axial,2.24
4,C4-C5-C6-O7 -2°; C5-C6-O7-C8 -180°; C6-O7-C8-C9 86°; C10-C11-O12-C13 -169°; C11-O12-C13-O14 -83°; O7 on C8 equatorial; O12 on C11 axial; N17 on C16 equatorial,2.86
5,C4-C5-C6-O7 -5°; C5-C6-O7-C8 175°; C6-O7-C8-C9 151°; C10-C11-O12-C13 -155°; C11-O12-C13-O14 -175°; O7 on C8 axial; O12 on C11 equatorial; N17 on C16 axial,3.64

C=CS(=O)(=O)CCc1ccc(C#N)cc1:

conformer,shape,energy above the lowest (kcal/mol)
1,C1-C2-S3-O4 134°; C2-S3-C6-C7 -82°; S3-C6-C7-C8 65°; C6-C7-C8-C9 70°,0.00
2,C1-C2-S3-O4 -134°; C2-S3-C6-C7 177°; S3-C6-C7-C8 180°; C6-C7-C8-C9 -88°,0.53
3,C1-C2-S3-O4 -134°; C2-S3-C6-C7 -69°; S3-C6-C7-C8 -176°; C6-C7-C8-C9 86°,0.72

C#C[C@H]1[C@H](C(F)F)CC[C@@H]1SC[C@@](C)(C(C)=O)c1ccc(N)cn1:

conformer,shape,energy above the lowest (kcal/mol)
1,C3-C4-C5-F6 -65°; C9-C10-S11-C12 61°; C10-S11-C12-C13 85°; S11-C12-C13-C14 64°; C12-C13-C15-C16 162°,0.00
2,C3-C4-C5-F6 -64°; C9-C10-S11-C12 159°; C10-S11-C12-C13 -112°; S11-C12-C13-C14 -58°; C12-C13-C15-C16 -159°,1.76
3,C3-C4-C5-F6 180°; C9-C10-S11-C12 61°; C10-S11-C12-C13 82°; S11-C12-C13-C14 60°; C12-C13-C15-C16 -171°,2.26
4,C3-C4-C5-F6 179°; C9-C10-S11-C12 176°; C10-S11-C12-C13 -172°; S11-C12-C13-C14 -62°; C12-C13-C15-C16 47°,2.43
5,C3-C4-C5-F6 -63°; C9-C10-S11-C12 -175°; C10-S11-C12-C13 -97°; S11-C12-C13-C14 64°; C12-C13-C15-C16 -172°,3.61

C#C[C@H]1[C@H](SC[C@](C)(C(C)=O)c2ccc(N)cn2)CC[C@H]1C(F)F:

conformer,shape,energy above the lowest (kcal/mol)
1,C3-C4-S5-C6 63°; C4-S5-C6-C7 76°; S5-C6-C7-C8 44°; C6-C7-C9-C10 164°; C6-C7-C12-C13 65°,0.00
2,C3-C4-S5-C6 67°; C4-S5-C6-C7 86°; S5-C6-C7-C8 58°; C6-C7-C9-C10 -68°; C6-C7-C12-C13 -174°,0.06
3,C3-C4-S5-C6 83°; C4-S5-C6-C7 90°; S5-C6-C7-C8 58°; C6-C7-C9-C10 -70°; C6-C7-C12-C13 -177°,0.18
4,C3-C4-S5-C6 173°; C4-S5-C6-C7 168°; S5-C6-C7-C8 60°; C6-C7-C9-C10 -41°; C6-C7-C12-C13 -145°,0.49
5,C3-C4-S5-C6 -64°; C4-S5-C6-C7 123°; S5-C6-C7-C8 -67°; C6-C7-C9-C10 -52°; C6-C7-C12-C13 -163°,2.33

C=CCCC(=O)/C=C/S:

conformer,shape,energy above the lowest (kcal/mol)
1,C1-C2-C3-C4 -117°; C2-C3-C4-C5 -70°; C3-C4-C5-O6 -8°; C4-C5-C7-C8 179°; C7-C8-S9-H19 0°,0.00
2,C1-C2-C3-C4 117°; C2-C3-C4-C5 178°; C3-C4-C5-O6 -3°; C4-C5-C7-C8 -179°; C7-C8-S9-H19 0°,0.12
3,C1-C2-C3-C4 -1°; C2-C3-C4-C5 -180°; C3-C4-C5-O6 0°; C4-C5-C7-C8 -180°; C7-C8-S9-H19 1°,0.26
4,C1-C2-C3-C4 117°; C2-C3-C4-C5 177°; C3-C4-C5-O6 -3°; C4-C5-C7-C8 -179°; C7-C8-S9-H19 180°,0.26
5,C1-C2-C3-C4 0°; C2-C3-C4-C5 -179°; C3-C4-C5-O6 0°; C4-C5-C7-C8 179°; C7-C8-S9-H19 179°,0.40

19
C=CCCC(=O)/C=C/S conformer 1, 0.00 kcal/mol
C -3.2303 -0.9696 -0.9263
C -2.2044 -0.7670 -0.1007
C -1.7550 0.5850 0.3606
C -0.3401 0.9144 -0.1007
C 0.7303 0.0886 0.5785
O 0.4809 -0.6543 1.5087
C 2.1034 0.2590 0.0501
C 3.1193 -0.4170 0.6022
S 4.7924 -0.3821 0.1507
H -3.8182 -0.1438 -1.3064
H -3.5146 -1.9647 -1.2361
H -1.6372 -1.6128 0.2694
H -1.7794 0.6237 1.4509
H -2.4416 1.3435 -0.0168
H -0.1007 1.9636 0.0998
H -0.2409 0.7843 -1.1817
H 2.2551 0.9321 -0.7845
H 2.9098 -1.0788 1.4346
H 4.6710 0.4960 -0.8523

19
C=CCCC(=O)/C=C/S conformer 2, 0.12 kcal/mol
C -1.6576 -1.9530 -2.7885
C -1.7824 -0.9363 -1.9372
C -1.2609 -0.9368 -0.5353
C -0.2049 0.1389 -0.3286
C 0.3063 0.2107 1.0920
O -0.1384 -0.4987 1.9735
C 1.3838 1.1975 1.3396
C 1.9068 1.3153 2.5667
S 3.1689 2.3795 3.0942
H -2.0496 -1.8989 -3.7937
H -1.1629 -2.8696 -2.4948
H -2.2865 -0.0329 -2.2668
H -2.0751 -0.7650 0.1709
H -0.8397 -1.9122 -0.2920
H 0.6507 -0.0246 -0.9905
H -0.5945 1.1279 -0.5916
H 1.7317 1.8014 0.5107
H 1.5199 0.6808 3.3557
H 3.3845 2.9761 1.9157

19
C=CCCC(=O)/C=C/S conformer 3, 0.26 kcal/mol
C -2.2891 -1.3296 2.0168
C -1.0508 -1.1530 2.4768
C 0.1036 -0.5660 1.7238
C -0.2095 -0.1595 0.2994
C 0.9813 0.4244 -0.4254
O 2.0673 0.5484 0.1070
C 0.7385 0.8362 -1.8280
C 1.7380 1.3581 -2.5505
S 1.6936 1.9075 -4.1939
H -3.0549 -1.7641 2.6423
H -2.5771 -1.0501 1.0130
H -0.8318 -1.4566 3.4945
H 0.9306 -1.2792 1.7204
H 0.4862 0.2995 2.2690
H -0.5698 -1.0114 -0.2859
H -1.0140 0.5817 0.2654
H -0.2535 0.7029 -2.2415
H 2.7107 1.4660 -2.0850
H 0.4006 1.6446 -4.4183

19
C=CCCC(=O)/C=C/S conformer 4, 0.26 kcal/mol
C -0.9024 -2.9105 2.3514
C -0.5024 -1.6419 2.2862
C 0.3810 -1.0873 1.2140
C -0.3279 -0.0137 0.4017
C 0.5515 0.6202 -0.6511
O 1.7232 0.3211 -0.7790
C -0.1043 1.6287 -1.5161
C 0.5999 2.2276 -2.4850
S -0.0688 3.4161 -3.5629
H -1.5471 -3.2596 3.1447
H -0.5873 -3.6335 1.6103
H -0.8383 -0.9440 3.0470
H 0.7132 -1.8866 0.5519
H 1.2809 -0.6529 1.6525
H -1.2134 -0.4210 -0.0945
H -0.6978 0.7884 1.0490
H -1.1491 1.8567 -1.3460
H 1.6406 1.9602 -2.6131
H 1.0485 3.6319 -4.2611

C[C@H]1CC[C@H]1Cc1ncc(C(=O)OCC=O)cn1:

conformer,shape,energy above the lowest (kcal/mol)
1,C4-C5-C6-C7 178°; C5-C6-C7-N8 -116°; C9-C10-C11-O12 -3°; C10-C11-O13-C14 174°; C11-O13-C14-C15 -75°,0.00
2,C4-C5-C6-C7 -65°; C5-C6-C7-N8 94°; C9-C10-C11-O12 -3°; C10-C11-O13-C14 174°; C11-O13-C14-C15 -75°,0.06
3,C4-C5-C6-C7 -65°; C5-C6-C7-N8 94°; C9-C10-C11-O12 176°; C10-C11-O13-C14 174°; C11-O13-C14-C15 -75°,0.09
4,C4-C5-C6-C7 172°; C5-C6-C7-N8 -136°; C9-C10-C11-O12 -177°; C10-C11-O13-C14 -174°; C11-O13-C14-C15 75°,0.35
5,C4-C5-C6-C7 176°; C5-C6-C7-N8 59°; C9-C10-C11-O12 177°; C10-C11-O13-C14 179°; C11-O13-C14-C15 69°,0.41